## Computed conformers (gas phase, atoms numbered as in the SMILES, hydrogens last, from a machine-learned potential, ±0.4 kJ/mol)

### C=CO[C@H](/C=C/c1ccccc1)CN

| conformer | shape | relative energy (kJ/mol) |
| --- | --- | --- |
| 1 | C1-C2-O3-C4 7°; C2-O3-C4-C5 -81°; O3-C4-C5-C6 -9°; C5-C6-C7-C8 -11°; O3-C4-C13-N14 -65° | 0.0 |
| 2 | C1-C2-O3-C4 169°; C2-O3-C4-C5 -71°; O3-C4-C5-C6 124°; C5-C6-C7-C8 14°; O3-C4-C13-N14 -63° | 2.7 |
| 3 | C1-C2-O3-C4 173°; C2-O3-C4-C5 -76°; O3-C4-C5-C6 -9°; C5-C6-C7-C8 -11°; O3-C4-C13-N14 -61° | 2.7 |
| 4 | C1-C2-O3-C4 -1°; C2-O3-C4-C5 -158°; O3-C4-C5-C6 136°; C5-C6-C7-C8 -9°; O3-C4-C13-N14 -172° | 3.7 |
| 5 | C1-C2-O3-C4 8°; C2-O3-C4-C5 -83°; O3-C4-C5-C6 -1°; C5-C6-C7-C8 15°; O3-C4-C13-N14 -172° | 5.5 |

### C=CO[C@H](/C=C\c1ccccc1)CN

| conformer | shape | relative energy (kJ/mol) |
| --- | --- | --- |
| 1 | C1-C2-O3-C4 2°; C2-O3-C4-C5 -158°; O3-C4-C5-C6 98°; C5-C6-C7-C8 143°; O3-C4-C13-N14 59° | 0.0 |
| 2 | C1-C2-O3-C4 0°; C2-O3-C4-C5 -158°; O3-C4-C5-C6 134°; C5-C6-C7-C8 130°; O3-C4-C13-N14 -173° | 2.2 |
| 3 | C1-C2-O3-C4 175°; C2-O3-C4-C5 -69°; O3-C4-C5-C6 125°; C5-C6-C7-C8 -137°; O3-C4-C13-N14 61° | 2.5 |
| 4 | C1-C2-O3-C4 169°; C2-O3-C4-C5 -75°; O3-C4-C5-C6 139°; C5-C6-C7-C8 114°; O3-C4-C13-N14 -59° | 4.6 |
| 5 | C1-C2-O3-C4 179°; C2-O3-C4-C5 -71°; O3-C4-C5-C6 132°; C5-C6-C7-C8 -82°; O3-C4-C13-N14 -176° | 8.2 |

### O=[N+]([O-])c1cccc(NCCl)c1

| conformer | shape | relative energy (kJ/mol) |
| --- | --- | --- |
| 1 | O1-N2-C4-C5 -180°; C7-C8-N9-C10 -11°; C8-N9-C10-Cl11 -68° | 0.0 |
| 2 | O1-N2-C4-C5 179°; C7-C8-N9-C10 170°; C8-N9-C10-Cl11 -68° | 0.3 |
| 3 | O1-N2-C4-C5 0°; C7-C8-N9-C10 166°; C8-N9-C10-Cl11 -174° | 19.7 |

### CN(/C=C\c1ccc(Cl)cc1)CCO

| conformer | shape | relative energy (kJ/mol) |
| --- | --- | --- |
| 1 | C1-N2-C3-C4 -64°; C3-C4-C5-C6 167°; C1-N2-C12-C13 158°; N2-C12-C13-O14 -60°; C12-C13-O14-H28 48° | 0.0 |
| 2 | C1-N2-C3-C4 -56°; C3-C4-C5-C6 161°; C1-N2-C12-C13 78°; N2-C12-C13-O14 57°; C12-C13-O14-H28 -41° | 2.8 |
| 3 | C1-N2-C3-C4 -35°; C3-C4-C5-C6 -36°; C1-N2-C12-C13 74°; N2-C12-C13-O14 60°; C12-C13-O14-H28 -44° | 3.4 |
| 4 | C1-N2-C3-C4 180°; C3-C4-C5-C6 -27°; C1-N2-C12-C13 -69°; N2-C12-C13-O14 -50°; C12-C13-O14-H28 40° | 3.9 |

### BrCC[C@H]1CO1

| conformer | shape | relative energy (kJ/mol) |
| --- | --- | --- |
| 1 | Br1-C2-C3-C4 -67°; C2-C3-C4-C5 -140° | 0.0 |
| 2 | Br1-C2-C3-C4 -180°; C2-C3-C4-C5 -141° | 1.5 |
| 3 | Br1-C2-C3-C4 -65°; C2-C3-C4-C5 100° | 2.4 |
| 4 | Br1-C2-C3-C4 179°; C2-C3-C4-C5 90° | 5.1 |
| 5 | Br1-C2-C3-C4 -173°; C2-C3-C4-C5 -23° | 5.8 |

### CC(=O)c1c[nH]c(Cl)n1

| conformer | shape | relative energy (kJ/mol) |
| --- | --- | --- |
| 1 | C1-C2-C4-C5 -180° | 0.0 |
| 2 | C1-C2-C4-C5 1° | 17.3 |